Computed reaction thermochemistry (gas phase, 298.15 K, ±0.014 to 0.03 eV)

| reaction | type | heat of reaction (eV) | ΔG (eV) |
| --- | --- | --- | --- |
| C1=NC1 + chlorine, ClCl → ClC1C=N1 + hydrogen chloride, Cl | chlorination of a saturated carbon | -1.317 | -1.301 |
| C1=NC1 + hydrogen, [H][H] → C1CN1 | hydrogenation of the C=N bond | -1.494 | -1.103 |
| C1=NC1C1CC1 + hydrogen, [H][H] → C1CC1C1CN1 | hydrogenation of the C=N bond | -1.540 | -1.132 |
| C1=NC1C1CC1 + hydrogen, [H][H] → CC(C)C1C=N1 | opening of the three-membered ring with hydrogen | -1.626 | -1.292 |
| C1=NC1C1CO1 + chlorine, ClCl → ClC1(C2CO2)C=N1 + hydrogen chloride, Cl | chlorination of a saturated carbon | -1.323 | -1.299 |
| C1=NC1C1CO1 + chlorine, ClCl → ClC1(C2C=N2)CO1 + hydrogen chloride, Cl | chlorination of a saturated carbon | -1.348 | -1.325 |
| C1=NC1c1ccccc1 + hydrogen, [H][H] → c1ccc(C2CN2)cc1 | hydrogenation of the C=N bond | -1.477 | -1.081 |
| C1=NC1c1ccccc1 + nitric acid, O[N+](=O)[O-] → O=[N+]([O-])c1cccc(C2C=N2)c1 + water, O | nitration of the aromatic ring with nitric acid | -1.321 | -1.259 |
| C1=NC1c1ccco1 + chlorine, ClCl → Clc1ccoc1C1C=N1 + hydrogen chloride, Cl | chlorination of the aromatic ring | -1.158 | -1.137 |
| C1=NC1c1ccco1 + chlorine, ClCl → Clc1ccc(C2C=N2)o1 + hydrogen chloride, Cl | chlorination of the aromatic ring | -1.146 | -1.123 |
| C1=NC1c1cccs1 + chlorine, ClCl → Clc1csc(C2C=N2)c1 + hydrogen chloride, Cl | chlorination of the aromatic ring | -1.201 | -1.184 |
| C1=NC1c1cccs1 + chlorine, ClCl → ClC1(c2cccs2)C=N1 + hydrogen chloride, Cl | chlorination of a saturated carbon | -1.289 | -1.247 |